Heats of reaction, computed (gas phase, 298.15 K, ±0.03 eV)

reaction: type | ΔH (eV)
O=[N+]([O-])C1=CCCS1(=O)=O + chlorine, ClCl → O=[N+]([O-])C1=CCC(Cl)S1(=O)=O + hydrogen chloride, Cl: chlorination of a saturated carbon | -1.018
O=[N+]([O-])C1=CCCS1(=O)=O + chlorine, ClCl → O=[N+]([O-])C1=CC(Cl)CS1(=O)=O + hydrogen chloride, Cl: chlorination of a saturated carbon | -1.096
O=[N+]([O-])C1=CCCS1(=O)=O + hydrogen bromide, Br → O=[N+]([O-])C1(Br)CCCS1(=O)=O: addition of hydrogen bromide to the C=C bond | -0.533
O=[N+]([O-])C1=CCCS1(=O)=O + hydrogen, [H][H] → O=[N+]([O-])C1CCCS1(=O)=O: hydrogenation of the C=C bond | -1.466
O=[N+]([O-])C1=CCCS1(=O)=O + bromine, BrBr → O=[N+]([O-])C1(Br)C(Br)CCS1(=O)=O: addition of bromine to the C=C bond | -0.876
O=[N+]([O-])C1=CCCS1(=O)=O + water, O → O=[N+]([O-])C1(O)CCCS1(=O)=O: addition of water to the C=C bond | -0.818
O=[N+]([O-])C1=CCCS1(=O)=O + 3 hydrogen, [H][H] → NC1=CCCS1(=O)=O + 2 water, O: reduction of the nitro group with hydrogen | -5.175
O=[N+]([O-])C1=CCCS1(=O)=O + hydrogen chloride, Cl → O=[N+]([O-])C1C(Cl)CCS1(=O)=O: addition of hydrogen chloride to the C=C bond | -0.694